# Computed conformers of COC(COC(F)(F)F)(OC)C(C)=O (gas phase, atoms numbered as in the SMILES, hydrogens last, ±0.004 eV)

conformer	shape	relative energy (eV)
1	C1-O2-C3-C4 -55°; O2-C3-C4-O5 -55°; C3-C4-O5-C6 173°; C4-O5-C6-F7 -63°; O2-C3-O10-C11 63°	0.000
2	C1-O2-C3-C4 50°; O2-C3-C4-O5 170°; C3-C4-O5-C6 180°; C4-O5-C6-F7 -59°; O2-C3-O10-C11 -68°	0.121
3	C1-O2-C3-C4 180°; O2-C3-C4-O5 176°; C3-C4-O5-C6 173°; C4-O5-C6-F7 58°; O2-C3-O10-C11 63°	0.135
4	C1-O2-C3-C4 -172°; O2-C3-C4-O5 -55°; C3-C4-O5-C6 168°; C4-O5-C6-F7 59°; O2-C3-O10-C11 56°	0.140